Bond strengths of C=CN1CCC(C=O)C1 (computed, gas phase, 298.15 K, machine-learned potential, ±0.02 eV)

| bond | radicals formed | bond dissociation enthalpy (eV) |
| --- | --- | --- |
| C-C | C=CN1C[CH]CC1 + formyl radical ([CH]=O) | 3.507 |
| C-H | C=CN1CC[C](C=O)C1 + hydrogen atom ([H]) | 3.771 |
| C-H | C=CN1[CH]C(C=O)CC1 + hydrogen atom ([H]) | 3.813 |
| C-H | C=CN1CCC([C]=O)C1 + hydrogen atom ([H]) | 3.879 |
| C-H | C=CN1[CH]CC(C=O)C1 + hydrogen atom ([H]) | 3.890 |
| C-N | vinyl radical ([CH]=C) + O=CC1CC[N]C1 | 4.103 |
| C-H | C=CN1C[CH]C(C=O)C1 + hydrogen atom ([H]) | 4.243 |
| C-H | C=[C]N1CCC(C=O)C1 + hydrogen atom ([H]) | 4.633 |
| C-H | [CH]=CN1CCC(C=O)C1 + hydrogen atom ([H]) | 4.909 |